Computed effects of one substituent (gas phase, 298.15 K, ±0.4 to 0.8 kcal/mol)

Bond dissociation enthalpy

substituent      molecule         product                    bond dissociation enthalpy (kcal/mol)
hydroxy          CC(N)CO          [CH2]C(N)CO + [H]          101.8
aminomethyl      CC(N)CCN         [CH2]C(N)CCN + [H]         101.9
isopropyl        CC(C)CC(C)N      [CH2]C(N)CC(C)C + [H]      102.0
methyl           CCC(C)N          [CH2]C(N)CC + [H]          102.0
benzyl           CC(N)CCc1ccccc1  [CH2]C(N)CCc1ccccc1 + [H]  102.0
acetamido        CC(=O)NCC(C)N    [CH2]C(N)CNC(C)=O + [H]    102.1
dimethylamino    CC(N)CN(C)C      [CH2]C(N)CN(C)C + [H]      102.1
fluoro           CC(N)CF          [CH2]C(N)CF + [H]          102.1
ethyl            CCCC(C)N         [CH2]C(N)CCC + [H]         102.2
mercapto         CC(N)CS          [CH2]C(N)CS + [H]          102.2
ethynyl          C#CCC(C)N        C#CCC([CH2])N + [H]        102.3
carbamoyl        CC(N)CC(N)=O     [CH2]C(N)CC(N)=O + [H]     102.3
methoxycarbonyl  COC(=O)CC(C)N    [CH2]C(N)CC(=O)OC + [H]    102.4
cyclopropyl      CC(N)CC1CC1      [CH2]C(N)CC1CC1 + [H]      102.5
carboxy          CC(N)CC(=O)O     [CH2]C(N)CC(=O)O + [H]     102.5
bromo            CC(N)CBr         [CH2]C(N)CBr + [H]         102.5
acetoxy          CC(=O)OCC(C)N    [CH2]C(N)COC(C)=O + [H]    102.5
cyano            CC(N)CC#N        [CH2]C(N)CC#N + [H]        102.6
phenyl           CC(N)Cc1ccccc1   [CH2]C(N)Cc1ccccc1 + [H]   102.6
vinyl            C=CCC(C)N        [CH2]C(N)CC=C + [H]        102.7

substituent      molecule                 product                           bond dissociation enthalpy (kcal/mol)
acetyl           COCOC(=O)NCC(C)=O        [CH2]OC + CC(=O)CNC([O])=O        89.3
dimethylamino    COCOC(=O)NCN(C)C         [CH2]OC + CN(C)CNC([O])=O         89.4
carboxy          COCOC(=O)NCC(=O)O        [CH2]OC + [O]C(=O)NCC(=O)O        89.6
methoxycarbonyl  COCOC(=O)NCC(=O)OC       [CH2]OC + COC(=O)CNC([O])=O       89.7
isopropyl        COCOC(=O)NCC(C)C         [CH2]OC + CC(C)CNC([O])=O         89.8
cyclopropyl      COCOC(=O)NCC1CC1         [CH2]OC + [O]C(=O)NCC1CC1         90.1
tert-butyl       COCOC(=O)NCC(C)(C)C      [CH2]OC + CC(C)(C)CNC([O])=O      90.1
methylthio       COCOC(=O)NCSC            [CH2]OC + CSCNC([O])=O            90.5
hydroxy          COCOC(=O)NCO             [CH2]OC + [O]C(=O)NCO             90.6
formyl           COCOC(=O)NCC=O           [CH2]OC + [O]C(=O)NCC=O           90.7
ethynyl          C#CCNC(=O)OCOC           C#CCNC([O])=O + [CH2]OC           90.9
acetoxy          COCOC(=O)NCOC(C)=O       [CH2]OC + CC(=O)OCNC([O])=O       91.0
acetamido        COCOC(=O)NCNC(C)=O       [CH2]OC + CC(=O)NCNC([O])=O       91.0
carbamoyl        COCOC(=O)NCC(N)=O        [CH2]OC + NC(=O)CNC([O])=O        91.1
bromo            COCOC(=O)NCBr            [CH2]OC + [O]C(=O)NCBr            91.2
trifluoromethyl  COCOC(=O)NCC(F)(F)F      [CH2]OC + [O]C(=O)NCC(F)(F)F      92.0
chloro           COCOC(=O)NCCl            [CH2]OC + [O]C(=O)NCCl            92.1
methylsulfonyl   COCOC(=O)NCS(C)(=O)=O    [CH2]OC + CS(=O)(=O)CNC([O])=O    92.1
cyano            COCOC(=O)NCC#N           [CH2]OC + N#CCNC([O])=O           92.3
nitro            COCOC(=O)NC[N+](=O)[O-]  [CH2]OC + [O]C(=O)NC[N+](=O)[O-]  93.0

Hydrolysis of the C(=O)-N bond with O

substituent     molecule                              product                                   reaction enthalpy (kcal/mol)
fluoro          CC(=O)OC(F)NC(=O)c1ccccc1             CC(=O)OC(N)F + O=C(O)c1ccccc1             -0.2
nitro           CC(=O)OC(NC(=O)c1ccccc1)[N+](=O)[O-]  CC(=O)OC(N)[N+](=O)[O-] + O=C(O)c1ccccc1  0.5
chloro          CC(=O)OC(Cl)NC(=O)c1ccccc1            CC(=O)OC(N)Cl + O=C(O)c1ccccc1            0.7
bromo           CC(=O)OC(Br)NC(=O)c1ccccc1            CC(=O)OC(N)Br + O=C(O)c1ccccc1            0.7
methylsulfonyl  CC(=O)OC(NC(=O)c1ccccc1)S(C)(=O)=O    CC(=O)OC(N)S(C)(=O)=O + O=C(O)c1ccccc1    0.8
dimethylamino   CC(=O)OC(NC(=O)c1ccccc1)N(C)C         CC(=O)OC(N)N(C)C + O=C(O)c1ccccc1         0.8
amino           CC(=O)OC(N)NC(=O)c1ccccc1             CC(=O)OC(N)N + O=C(O)c1ccccc1             1.2
hydroxy         CC(=O)OC(O)NC(=O)c1ccccc1             CC(=O)OC(N)O + O=C(O)c1ccccc1             1.4
mercapto        CC(=O)OC(S)NC(=O)c1ccccc1             CC(=O)OC(N)S + O=C(O)c1ccccc1             1.6
methoxy         COC(NC(=O)c1ccccc1)OC(C)=O            COC(N)OC(C)=O + O=C(O)c1ccccc1            1.6
isopropyl       CC(=O)OC(NC(=O)c1ccccc1)C(C)C         CC(=O)OC(N)C(C)C + O=C(O)c1ccccc1         1.6
methylthio      CSC(NC(=O)c1ccccc1)OC(C)=O            CSC(N)OC(C)=O + O=C(O)c1ccccc1            2.0
methyl          CC(=O)OC(C)NC(=O)c1ccccc1             CC(=O)OC(C)N + O=C(O)c1ccccc1             2.3
cyano           CC(=O)OC(C#N)NC(=O)c1ccccc1           CC(=O)OC(N)C#N + O=C(O)c1ccccc1           2.3
hydroxymethyl   CC(=O)OC(CO)NC(=O)c1ccccc1            CC(=O)OC(N)CO + O=C(O)c1ccccc1            2.4
acetyl          CC(=O)OC(NC(=O)c1ccccc1)C(C)=O        CC(=O)OC(N)C(C)=O + O=C(O)c1ccccc1        2.7
formyl          CC(=O)OC(C=O)NC(=O)c1ccccc1           CC(=O)OC(N)C=O + O=C(O)c1ccccc1           2.9
cyclopropyl     CC(=O)OC(NC(=O)c1ccccc1)C1CC1         CC(=O)OC(N)C1CC1 + O=C(O)c1ccccc1         3.2
aminomethyl     CC(=O)OC(CN)NC(=O)c1ccccc1            CC(=O)OC(N)CN + O=C(O)c1ccccc1            3.2
H               CC(=O)OCNC(=O)c1ccccc1                CC(=O)OCN + O=C(O)c1ccccc1                4.1